# Deprotonation enthalpies (calculated, gas phase, 298.15 K, ±2 kJ/mol)

## C=C(C)CC(O)O

{"ion_formed": "C=C(C)CC([O-])O", "atom": "O", "deprotonation_enthalpy_kj_per_mol": 1516.0}

## C=CC=CC(=O)S(C)(=O)=O

{"ion_formed": "C=CC=CC(=O)S([CH2-])(=O)=O", "atom": "C", "deprotonation_enthalpy_kj_per_mol": 1499.1}